Vibrations of CC(C)/C=C/CC(C)C, C9H18 (computed, isolated molecules, harmonic):

Vibrational wavenumbers, cm⁻¹: 32, 57, 83, 107, 193, 226, 228, 250, 261, 273, 287, 360, 379, 426, 453, 466, 545, 800, 843, 867, 905, 930, 932, 957, 970, 973, 979, 994, 1064, 1116, 1136, 1150, 1197, 1202, 1212, 1251, 1291, 1314, 1326, 1346, 1372, 1373, 1396, 1400, 1406, 1418, 1421, 1481, 1493, 1494, 1496, 1500, 1508, 1510, 1515, 1516, 1724, 3008, 3012, 3025, 3026, 3028, 3028, 3032, 3056, 3096, 3098, 3101, 3103, 3108, 3109, 3114, 3117, 3118, 3119
Zero-point energy: 656.2 kJ/mol
Entropy at 298.15 K (vibrations below 60 cm^-1 counted as 60): 444.3 J/(mol K)
Rotational constants (GHz): 3.695, 0.610, 0.550